**Calculated bonds broken and formed (isolated molecules, 298.15 K, bond dissociation enthalpies in kJ/mol, ±2 kJ/mol)**

COc1ccc(CO)s1 + chloromethane, CCl → methane, C + COc1sc(CO)cc1Cl: ΔH -8.8 kJ/mol
  broken: H-C in COc1ccc(CO)s1 486.2, C-Cl in chloromethane, CCl 349.7
  formed: H-C in methane, C 438.0, C-Cl in COc1sc(CO)cc1Cl 406.7